# Geometry and vibrations (calculated, gas phase, Å, at the energy minimum)

## OB(O)N1CC[C@H]2CNC[C@H]3CCC[C@]231, C10H19BN2O2

34
OB(O)N1CC[C@H]2CNC[C@H]3CCC[C@]231
O -0.181 3.254 -0.808
B 0.133 1.915 -0.982
O 0.508 1.410 -2.212
N 0.027 1.104 0.161
C -0.444 1.734 1.411
C -0.766 0.574 2.367
C -0.784 -0.643 1.453
C -2.127 -0.749 0.722
N -2.075 -1.704 -0.383
C -1.090 -1.333 -1.406
C 0.252 -1.330 -0.710
C 1.584 -1.225 -1.464
C 2.530 -0.527 -0.453
C 1.768 -0.492 0.883
C 0.311 -0.318 0.436
H -0.162 3.770 -1.613
H 0.576 2.076 -2.893
H 0.316 2.397 1.828
H -1.320 2.345 1.202
H 0.012 0.467 3.121
H -1.713 0.728 2.885
H -0.570 -1.578 1.972
H -2.888 -1.085 1.428
H -2.411 0.258 0.384
H -2.993 -1.776 -0.800
H -1.115 -2.087 -2.193
H -1.291 -0.356 -1.862
H 0.278 -2.287 -0.178
H 1.497 -0.647 -2.377
H 1.943 -2.220 -1.726
H 3.493 -1.027 -0.364
H 2.723 0.494 -0.782
H 1.872 -1.444 1.409
H 2.107 0.304 1.545

Frequencies (harmonic, cm-1): 60, 70, 134, 141, 182, 195, 210, 231, 259, 266, 328, 356, 367, 394, 434, 443, 460, 487, 510, 576, 609, 629, 646, 661, 732, 803, 812, 837, 871, 896, 917, 921, 952, 958, 973, 980, 991, 1015, 1021, 1045, 1058, 1089, 1104, 1122, 1124, 1153, 1168, 1174, 1193, 1210, 1220, 1232, 1236, 1256, 1270, 1286, 1297, 1313, 1320, 1335, 1339, 1349, 1355, 1368, 1382, 1386, 1401, 1434, 1482, 1487, 1494, 1498, 1503, 1512, 1515, 1528, 1535, 2954, 2997, 3011, 3032, 3040, 3058, 3058, 3064, 3065, 3075, 3079, 3085, 3094, 3108, 3109, 3149, 3534, 3901, 3908
Zero-point energy: 792.1 kJ/mol
Entropy at 298.15 K (vibrations below 60 cm^-1 counted as 60): 472.8 J/(mol K)
Rotational constants (GHz): 0.723, 0.663, 0.554

## OB(O)N1CC[C@H]2CNC[C@H]3CCC[C@@]231, C10H19BN2O2

34
OB(O)N1CC[C@H]2CNC[C@H]3CCC[C@@]231
O 2.210 1.812 0.852
B 0.890 2.081 1.162
O 0.513 3.189 1.904
N -0.144 1.232 0.737
C -1.537 1.486 1.155
C -2.270 0.135 1.003
C -1.119 -0.841 0.823
C -1.348 -2.241 0.297
N -0.077 -2.958 0.197
C 0.888 -2.227 -0.614
C 1.187 -0.754 -0.242
C 1.850 -0.077 -1.458
C 0.733 0.766 -2.114
C -0.571 0.281 -1.473
C -0.141 -0.025 -0.024
H 2.819 2.478 1.164
H 1.243 3.725 2.209
H -1.998 2.261 0.539
H -1.549 1.839 2.184
H -2.911 0.133 0.120
H -2.891 -0.091 1.868
H -0.625 -0.953 1.797
H -2.016 -2.803 0.951
H -1.809 -2.223 -0.694
H 0.297 -3.089 1.130
H 1.829 -2.778 -0.615
H 0.519 -2.254 -1.643
H 1.809 -0.718 0.654
H 2.687 0.547 -1.161
H 2.229 -0.835 -2.146
H 0.880 1.818 -1.871
H 0.721 0.681 -3.200
H -1.365 1.026 -1.519
H -0.933 -0.620 -1.970

Frequencies (harmonic, cm-1): 56, 67, 119, 146, 182, 203, 209, 228, 259, 271, 339, 348, 386, 388, 417, 438, 485, 503, 534, 562, 599, 637, 649, 657, 734, 788, 813, 844, 869, 872, 914, 934, 944, 954, 961, 974, 982, 990, 1020, 1034, 1058, 1077, 1106, 1123, 1136, 1150, 1164, 1177, 1181, 1201, 1230, 1234, 1254, 1258, 1268, 1289, 1300, 1314, 1328, 1336, 1338, 1355, 1358, 1370, 1378, 1379, 1388, 1417, 1483, 1488, 1494, 1499, 1506, 1508, 1517, 1532, 1539, 2986, 3027, 3034, 3036, 3044, 3054, 3056, 3058, 3071, 3085, 3088, 3096, 3099, 3111, 3115, 3140, 3501, 3904, 3911
Zero-point energy: 792.3 kJ/mol
Entropy at 298.15 K (vibrations below 60 cm^-1 counted as 60): 473.8 J/(mol K)
Rotational constants (GHz): 0.887, 0.576, 0.450

## OB(O)N1CC[C@H]2CNC[C@@H]3CCC[C@]321, C10H19BN2O2

34
OB(O)N1CC[C@H]2CNC[C@@H]3CCC[C@]321
O 3.411 0.379 -1.289
B 2.374 0.435 -0.385
O 2.581 1.214 0.734
N 1.208 -0.307 -0.680
C 0.964 -0.772 -2.071
C -0.541 -0.479 -2.377
C -0.893 0.394 -1.187
C -2.248 0.885 -0.739
N -1.976 1.989 0.221
C -0.781 1.828 1.096
C -0.490 0.343 1.259
C 0.304 -0.427 2.315
C 0.259 -1.870 1.718
C -0.427 -1.772 0.328
C -0.132 -0.314 -0.070
H 4.137 0.931 -0.998
H 1.813 1.295 1.296
H 1.626 -0.238 -2.746
H 1.179 -1.836 -2.167
H -0.666 0.019 -3.337
H -1.123 -1.400 -2.389
H -0.326 1.319 -1.335
H -2.823 1.297 -1.567
H -2.838 0.070 -0.301
H -2.787 2.125 0.807
H 0.059 2.369 0.654
H -1.002 2.305 2.050
H -1.500 -0.054 1.418
H 1.336 -0.106 2.443
H -0.174 -0.371 3.292
H -0.270 -2.558 2.375
H 1.270 -2.251 1.595
H -0.021 -2.501 -0.370
H -1.503 -1.940 0.407

Frequencies (harmonic, cm-1): 58, 87, 120, 145, 178, 193, 228, 244, 249, 270, 348, 382, 396, 430, 440, 474, 500, 516, 544, 576, 588, 616, 660, 670, 681, 738, 777, 839, 864, 885, 905, 919, 941, 967, 971, 981, 999, 1014, 1016, 1030, 1064, 1078, 1091, 1116, 1132, 1160, 1175, 1188, 1196, 1215, 1227, 1234, 1248, 1252, 1264, 1290, 1302, 1310, 1331, 1339, 1350, 1361, 1366, 1373, 1387, 1401, 1447, 1455, 1481, 1491, 1500, 1511, 1513, 1516, 1529, 1529, 1534, 2973, 2990, 3006, 3032, 3046, 3047, 3061, 3065, 3074, 3076, 3089, 3103, 3108, 3114, 3128, 3132, 3552, 3886, 3917
Zero-point energy: 794.3 kJ/mol
Entropy at 298.15 K (vibrations below 60 cm^-1 counted as 60): 468.9 J/(mol K)
Rotational constants (GHz): 0.779, 0.589, 0.523

## OB(O)N1CC[C@H]2CNC[C@@H]3CCC[C@@]321, C10H19BN2O2

34
OB(O)N1CC[C@H]2CNC[C@@H]3CCC[C@@]321
O 3.176 -0.642 1.888
B 2.224 0.158 1.283
O 2.218 1.535 1.403
N 1.244 -0.494 0.512
C 1.352 -1.933 0.243
C 0.419 -2.164 -0.943
C -0.652 -1.095 -0.742
C -1.658 -1.556 0.319
N -2.496 -0.511 0.885
C -1.671 0.552 1.445
C -0.688 1.167 0.456
C -1.360 1.971 -0.670
C -0.495 1.771 -1.938
C 0.697 0.927 -1.481
C 0.174 0.123 -0.282
H 3.827 -0.167 2.400
H 2.921 1.880 1.951
H 1.041 -2.515 1.112
H 2.382 -2.210 0.022
H 0.951 -2.005 -1.880
H 0.007 -3.173 -0.955
H -1.186 -0.863 -1.666
H -2.297 -2.332 -0.107
H -1.117 -2.013 1.152
H -3.103 -0.134 0.168
H -1.116 0.121 2.283
H -2.323 1.325 1.854
H -0.010 1.824 0.999
H -2.376 1.614 -0.848
H -1.443 3.021 -0.394
H -0.178 2.717 -2.372
H -1.065 1.247 -2.705
H 1.504 1.568 -1.123
H 1.100 0.287 -2.267

Frequencies (harmonic, cm-1): 42, 74, 88, 143, 147, 180, 219, 250, 276, 278, 306, 351, 365, 382, 394, 447, 474, 503, 559, 583, 626, 637, 663, 664, 701, 795, 805, 828, 867, 887, 912, 933, 943, 951, 958, 976, 978, 1005, 1032, 1041, 1057, 1070, 1082, 1110, 1140, 1142, 1169, 1182, 1196, 1212, 1221, 1238, 1245, 1260, 1270, 1292, 1317, 1324, 1335, 1338, 1343, 1353, 1364, 1375, 1387, 1389, 1400, 1406, 1482, 1490, 1490, 1494, 1496, 1501, 1516, 1522, 1541, 3026, 3028, 3033, 3040, 3046, 3049, 3057, 3060, 3078, 3080, 3082, 3090, 3093, 3098, 3106, 3113, 3511, 3903, 3912
Zero-point energy: 792.0 kJ/mol
Entropy at 298.15 K (vibrations below 60 cm^-1 counted as 60): 477.4 J/(mol K)
Rotational constants (GHz): 0.826, 0.571, 0.493

## OB(O)N1CCC[C@]2(C(F)F)O[C@H]12, C6H10BF2NO3

23
OB(O)N1CCC[C@]2(C(F)F)O[C@H]12
O 0.772 -2.950 1.709
B 1.305 -1.955 0.936
O 2.670 -1.930 0.785
N 0.410 -1.005 0.362
C -1.039 -1.224 0.375
C -1.783 0.078 0.608
C -1.520 1.073 -0.518
C -0.047 1.146 -0.835
C 0.533 2.510 -1.061
F -0.177 3.168 -2.011
F 0.442 3.243 0.081
O 0.472 0.181 -1.771
C 0.862 0.089 -0.387
H 1.457 -3.540 2.027
H 3.002 -1.322 0.128
H -1.252 -1.939 1.164
H -1.354 -1.664 -0.575
H -1.458 0.503 1.559
H -2.851 -0.124 0.684
H -2.042 0.775 -1.428
H -1.878 2.065 -0.247
H 1.575 2.473 -1.376
H 1.900 0.349 -0.210

Frequencies (harmonic, cm-1): 39, 60, 78, 106, 127, 204, 233, 276, 297, 336, 376, 403, 434, 456, 494, 499, 519, 565, 593, 660, 694, 754, 786, 841, 884, 920, 944, 975, 1016, 1029, 1054, 1089, 1107, 1113, 1136, 1159, 1222, 1233, 1260, 1303, 1318, 1351, 1372, 1384, 1391, 1415, 1427, 1429, 1473, 1487, 1494, 1517, 1538, 3028, 3049, 3059, 3101, 3104, 3114, 3138, 3146, 3884, 3916
Zero-point energy: 469.0 kJ/mol
Entropy at 298.15 K (vibrations below 60 cm^-1 counted as 60): 458.8 J/(mol K)
Rotational constants (GHz): 1.520, 0.478, 0.421

## OB(O)N1CCC[C@H]2OC[C@H](/N=C/C3CNC3)[C@H]21, C11H20BN3O3

38
OB(O)N1CCC[C@H]2OC[C@H](/N=C/C3CNC3)[C@H]21
O -1.519 -0.583 -1.967
B -0.456 0.266 -2.113
O -0.459 1.084 -3.226
N 0.662 0.365 -1.238
C 1.676 1.394 -1.427
C 3.056 0.790 -1.646
C 3.430 -0.081 -0.453
C 2.390 -1.174 -0.258
O 2.514 -1.827 0.996
C 1.821 -1.047 1.976
C 0.826 -0.151 1.232
N -0.542 -0.367 1.635
C -1.322 0.633 1.612
C -2.801 0.473 1.763
C -3.489 0.634 0.383
N -3.354 -0.832 0.207
C -3.256 -0.993 1.682
C 0.963 -0.623 -0.232
H -1.823 -0.850 -1.084
H -1.277 0.959 -3.709
H 1.379 2.006 -2.273
H 1.716 2.046 -0.545
H 3.788 1.587 -1.782
H 3.043 0.194 -2.562
H 4.415 -0.535 -0.570
H 3.468 0.541 0.447
H 2.500 -1.936 -1.029
H 1.303 -1.731 2.644
H 2.535 -0.455 2.553
H 1.107 0.906 1.308
H -0.957 1.646 1.402
H -3.193 1.090 2.570
H -4.523 0.969 0.488
H -2.980 1.230 -0.374
H -4.148 -1.284 -0.227
H -4.228 -1.133 2.160
H -2.547 -1.747 2.008
H 0.280 -1.465 -0.352

Frequencies (harmonic, cm-1): 34, 57, 71, 88, 120, 137, 147, 154, 167, 205, 251, 278, 320, 345, 356, 370, 385, 411, 443, 476, 493, 515, 535, 562, 585, 656, 685, 711, 730, 743, 782, 853, 856, 869, 892, 913, 920, 931, 954, 967, 980, 998, 1005, 1011, 1032, 1038, 1044, 1074, 1075, 1095, 1105, 1116, 1126, 1138, 1140, 1159, 1181, 1198, 1205, 1218, 1219, 1236, 1253, 1278, 1282, 1306, 1317, 1322, 1340, 1348, 1356, 1364, 1371, 1378, 1382, 1385, 1397, 1408, 1420, 1427, 1489, 1499, 1500, 1506, 1516, 1523, 1528, 1714, 2977, 3000, 3002, 3024, 3031, 3034, 3036, 3038, 3070, 3084, 3086, 3092, 3094, 3101, 3111, 3141, 3143, 3532, 3594, 3885
Zero-point energy: 861.6 kJ/mol
Entropy at 298.15 K (vibrations below 60 cm^-1 counted as 60): 532.8 J/(mol K)
Rotational constants (GHz): 0.619, 0.343, 0.254